Computed tautomeric equilibria (isolated molecules, 298.15 K, ±0.5 kcal/mol)

{"tautomer_a": "CSC(=Nc1cccs1)C(O)O", "tautomer_b": "CSC(Nc1cccs1)C(=O)O", "delta_h_a_to_b_kcal_per_mol": -16.9, "delta_g_a_to_b_kcal_per_mol": -16.6}
{"tautomer_a": "CSC(Nc1cccs1)=C(O)O", "tautomer_b": "CSC(Nc1cccs1)C(=O)O", "delta_h_a_to_b_kcal_per_mol": -16.8, "delta_g_a_to_b_kcal_per_mol": -17.0}
{"tautomer_a": "CSC(N=C1CC=CS1)C(=O)O", "tautomer_b": "CSC(Nc1cccs1)C(=O)O", "delta_h_a_to_b_kcal_per_mol": -7.0, "delta_g_a_to_b_kcal_per_mol": -6.6}
{"tautomer_a": "CSC(N=C1CC=CS1)=C(O)O", "tautomer_b": "CSC(Nc1cccs1)C(=O)O", "delta_h_a_to_b_kcal_per_mol": -19.0, "delta_g_a_to_b_kcal_per_mol": -19.2}